## Molecules in contact (computed, gas phase, best geometry found, against the relaxed molecules far apart, machine-learned potential, ±0.4 kJ/mol)

pair	binding energy (kJ/mol)
CNC(C)=O with CS(C)(=O)=O	43.4